Geometry and vibrations (computed, isolated molecules, Å, at the energy minimum)

C#C[C@@H](C=C)C[C@@H](C=C)CC=C, C12H16:

Harmonic vibrations (cm^-1): 25, 60, 68, 70, 78, 89, 130, 187, 199, 214, 287, 303, 348, 382, 403, 428, 486, 518, 565, 639, 643, 647, 685, 706, 818, 869, 910, 935, 938, 940, 943, 958, 1011, 1016, 1020, 1022, 1049, 1066, 1102, 1122, 1160, 1173, 1230, 1257, 1278, 1295, 1317, 1319, 1326, 1336, 1353, 1372, 1381, 1458, 1460, 1464, 1488, 1490, 1690, 1692, 1696, 2166, 3021, 3026, 3038, 3049, 3069, 3086, 3123, 3136, 3142, 3143, 3145, 3157, 3233, 3234, 3238, 3462
Zero-point energy: 6.545 eV
Entropy at 298.15 K (vibrations below 60 cm^-1 counted as 60): 499.8 J/(mol K)
Rotational constants (GHz): 1.004, 0.578, 0.501

28
C12H16
C 0.1911 -1.8437 -2.6742
C 0.0828 -1.7523 -1.4764
C -0.0151 -1.6274 -0.0179
C 0.8789 -2.6344 0.6537
C 0.4499 -3.5266 1.5427
C 0.3471 -0.2020 0.4298
C -0.5698 0.8748 -0.1513
C -1.9706 0.7109 0.3548
C -3.0234 0.4147 -0.4059
C -0.0455 2.2784 0.1951
C 1.2725 2.5825 -0.4436
C 2.3861 2.8893 0.2197
H 0.2839 -1.9357 -3.7276
H -1.0488 -1.8323 0.2704
H 1.9293 -2.5887 0.3880
H 1.1304 -4.2172 2.0188
H -0.5964 -3.5898 1.8122
H 1.3806 0.0070 0.1473
H 0.2974 -0.1693 1.5220
H -0.5812 0.7693 -1.2401
H -2.1077 0.8464 1.4249
H -2.9163 0.2661 -1.4728
H -4.0133 0.3122 0.0152
H 0.0374 2.3804 1.2807
H -0.7864 3.0082 -0.1407
H 1.2995 2.5380 -1.5281
H 3.3103 3.1021 -0.2977
H 2.3971 2.9389 1.3010

C#C[C@@H](C=C)C[C@H](C=C)CC=C, C12H16:

Harmonic vibrations (cm^-1): 36, 54, 64, 77, 89, 100, 146, 186, 200, 241, 273, 308, 338, 382, 406, 433, 497, 546, 565, 643, 650, 651, 684, 733, 810, 847, 903, 936, 937, 939, 939, 949, 995, 1015, 1021, 1026, 1054, 1057, 1091, 1137, 1162, 1184, 1208, 1270, 1279, 1298, 1314, 1318, 1327, 1333, 1356, 1370, 1391, 1458, 1460, 1467, 1484, 1495, 1690, 1691, 1692, 2167, 3030, 3035, 3049, 3057, 3078, 3086, 3133, 3137, 3143, 3144, 3150, 3159, 3231, 3234, 3238, 3462
Zero-point energy: 6.555 eV
Entropy at 298.15 K (vibrations below 60 cm^-1 counted as 60): 494.9 J/(mol K)
Rotational constants (GHz): 1.005, 0.648, 0.510

28
C12H16
C 1.7416 0.5470 -2.8905
C 1.5296 0.6416 -1.7070
C 1.2489 0.7806 -0.2742
C 1.9350 1.9997 0.2812
C 2.7563 1.9720 1.3276
C -0.2648 0.8593 -0.0121
C -1.0731 -0.3045 -0.5902
C -2.5266 -0.1139 -0.2715
C -3.4891 -0.0203 -1.1878
C -0.5641 -1.6746 -0.0976
C -0.5356 -1.8124 1.3928
C 0.5569 -2.0933 2.1028
H 1.9404 0.4610 -3.9297
H 1.6483 -0.0953 0.2414
H 1.7061 2.9382 -0.2114
H 3.2085 2.8751 1.7102
H 2.9967 1.0422 1.8268
H -0.6450 1.7942 -0.4295
H -0.4059 0.9061 1.0701
H -0.9634 -0.2928 -1.6771
H -2.7921 -0.0400 0.7789
H -3.2622 -0.0804 -2.2445
H -4.5233 0.1196 -0.9082
H -1.2193 -2.4400 -0.5203
H 0.4353 -1.8566 -0.4978
H -1.4754 -1.6757 1.9176
H 1.5144 -2.2484 1.6212
H 0.5221 -2.1884 3.1785

C#C[C@@H](C=C)C[C@@H](C=C)CN, C10H15N:

Harmonic vibrations (cm^-1): 35, 68, 70, 88, 110, 129, 174, 209, 247, 250, 290, 314, 358, 394, 454, 465, 519, 560, 644, 653, 682, 704, 796, 844, 878, 914, 940, 940, 956, 1015, 1019, 1025, 1029, 1068, 1091, 1107, 1133, 1154, 1220, 1250, 1280, 1311, 1318, 1321, 1330, 1355, 1380, 1384, 1410, 1460, 1464, 1490, 1496, 1670, 1690, 1693, 2170, 3024, 3031, 3038, 3054, 3082, 3095, 3123, 3141, 3142, 3154, 3233, 3236, 3464, 3494, 3577
Zero-point energy: 6.131 eV
Entropy at 298.15 K (vibrations below 60 cm^-1 counted as 60): 474.7 J/(mol K)
Rotational constants (GHz): 1.523, 0.619, 0.533

26
C10H15N
C 4.0778 -0.2451 1.0602
C 2.9539 0.1041 0.7984
C 1.5828 0.4963 0.4575
C 1.5750 1.3443 -0.7860
C 1.1223 2.5948 -0.8295
C 0.7199 -0.7691 0.2869
C -0.7414 -0.5037 -0.0856
C -1.4417 -1.8112 -0.2948
C -2.0722 -2.1713 -1.4123
C -1.4683 0.3150 0.9921
N -2.8499 0.6647 0.6936
H 5.0683 -0.5431 1.2983
H 1.1937 1.0960 1.2826
H 1.9626 0.8720 -1.6824
H 1.1319 3.1644 -1.7472
H 0.7403 3.0848 0.0570
H 1.1778 -1.3915 -0.4846
H 0.7632 -1.3426 1.2164
H -0.7753 0.0627 -1.0212
H -1.4281 -2.4963 0.5494
H -2.5636 -3.1297 -1.4996
H -2.1035 -1.5150 -2.2726
H -1.4491 -0.2464 1.9303
H -0.9293 1.2448 1.1717
H -3.3656 -0.1645 0.4264
H -2.8816 1.2857 -0.1049

C#C[C@@H](C=C)C[C@@H](C=C)OC(F)(F)F, C10H11F3O:

Harmonic vibrations (cm^-1): 12, 31, 54, 63, 70, 83, 124, 153, 194, 226, 267, 286, 325, 341, 396, 446, 465, 488, 513, 564, 619, 636, 651, 656, 676, 694, 721, 826, 888, 897, 943, 957, 960, 1011, 1016, 1016, 1058, 1083, 1123, 1138, 1178, 1182, 1232, 1270, 1282, 1315, 1319, 1326, 1333, 1357, 1368, 1407, 1460, 1472, 1493, 1694, 1699, 2170, 3050, 3054, 3094, 3111, 3146, 3147, 3161, 3164, 3241, 3243, 3460
Zero-point energy: 5.151 eV
Entropy at 298.15 K (vibrations below 60 cm^-1 counted as 60): 517.2 J/(mol K)
Rotational constants (GHz): 1.043, 0.373, 0.358

25
C10H11F3O
C 1.5317 -1.1694 2.2231
C 0.4903 -0.8181 1.7275
C -0.7586 -0.3516 1.1140
C -1.7133 0.1443 2.1670
C -2.9428 -0.3359 2.3315
C -0.4737 0.7591 0.0907
C 0.4786 0.3189 -1.0092
C -0.0743 -0.7699 -1.8680
C 0.4136 -2.0077 -1.8776
O 0.7036 1.4737 -1.8659
C 1.9410 1.9689 -1.8380
F 2.3120 2.3621 -0.6100
F 1.9926 3.0179 -2.6398
F 2.8637 1.0868 -2.2424
H 2.4417 -1.4880 2.6677
H -1.2203 -1.1959 0.5972
H -1.3489 0.9466 2.7986
H -3.3177 -1.1433 1.7163
H -3.6022 0.0614 3.0888
H -0.0390 1.6193 0.6011
H -1.4172 1.0758 -0.3563
H 1.4263 0.0026 -0.5748
H -0.9264 -0.5010 -2.4819
H -0.0260 -2.7795 -2.4920
H 1.2656 -2.2773 -1.2674